## Reaction enthalpies from bond strengths (calculated, gas phase, 298.15 K, bond dissociation enthalpies in kJ/mol, from a machine-learned potential, ±2 kJ/mol)

C=C(COC=CC(F)F)C(=O)OC + hydrogen, [H][H] → methyl formate, COC=O + C=CCOC=CC(F)F; broken C-C in C=C(COC=CC(F)F)C(=O)OC 437.1, H-H in hydrogen, [H][H] 435.4; formed C-H in methyl formate, COC=O 415.9, C-H in C=CCOC=CC(F)F 455.7; ΔH 872.5 - 871.6 = 0.9 kJ/mol